**Computed bond strengths of COC(=O)c1cccc(C(=O)NCS(C)(=O)=O)c1 (gas phase, 298.15 K, ±3 kJ/mol)**

| bond | radicals formed | bond dissociation enthalpy (kJ/mol) |
| --- | --- | --- |
| C-S | [CH2]NC(=O)c1cccc(C(=O)OC)c1 + C[S](=O)=O | 273.5 |
| C-S | COC(=O)c1cccc(C(=O)NC[S](=O)=O)c1 + [CH3] | 302.0 |
| C-O | [CH3] + CS(=O)(=O)CNC(=O)c1cccc(C([O])=O)c1 | 371.1 |
| C-H | COC(=O)c1cccc(C(=O)N[CH]S(C)(=O)=O)c1 + [H] | 392.0 |
| C-N | COC(=O)c1cccc([C]=O)c1 + CS(=O)(=O)C[NH] | 410.8 |
| C-N | COC(=O)c1cccc(C([NH])=O)c1 + [CH2]S(C)(=O)=O | 411.5 |
| C-H | [CH2]OC(=O)c1cccc(C(=O)NCS(C)(=O)=O)c1 + [H] | 416.5 |
| C-O | C[O] + CS(=O)(=O)CNC(=O)c1cccc([C]=O)c1 | 424.2 |
| C-C | COC(=O)c1c[c]ccc1 + CS(=O)(=O)CN[C]=O | 432.4 |
| C-H | [CH2]S(=O)(=O)CNC(=O)c1cccc(C(=O)OC)c1 + [H] | 435.7 |
| C-C | CO[C]=O + CS(=O)(=O)CNC(=O)c1c[c]ccc1 | 451.2 |
| N-H | COC(=O)c1cccc(C(=O)[N]CS(C)(=O)=O)c1 + [H] | 455.5 |
| C-H | COC(=O)c1cc[c]c(C(=O)NCS(C)(=O)=O)c1 + [H] | 466.7 |
| C-H | COC(=O)c1[c]c(C(=O)NCS(C)(=O)=O)ccc1 + [H] | 468.1 |
| C-H | COC(=O)c1c[c]cc(C(=O)NCS(C)(=O)=O)c1 + [H] | 474.4 |
| C-H | COC(=O)c1[c]ccc(C(=O)NCS(C)(=O)=O)c1 + [H] | 482.2 |